## Isomers of C16H16OS, calculated (isolated molecules, 298.15 K, from a machine-learned potential, ±0.3 kcal/mol)

isomer: enthalpy above the lowest of these (kcal/mol)
C1=C[C@@H](Oc2ccccc2)[C@H](c2cccs2)CC1: 0.0
C1=C[C@@H](Oc2ccccc2)[C@@H](c2cccs2)CC1: 0.7